Computed conformers (gas phase, atoms numbered as in the SMILES, hydrogens last, machine-learned potential, ±0.1 kcal/mol):

NC(=O)/C(=C\C(F)F)C1CC1

conformer  shape                                                                     ΔE (kcal/mol)
1          H12-N1-C2-O3 5°; N1-C2-C4-C5 158°; C4-C5-C6-F7 -130°; C2-C4-C9-C10 158°   0.00
2          H12-N1-C2-O3 -169°; N1-C2-C4-C5 46°; C4-C5-C6-F7 153°; C2-C4-C9-C10 166°  0.69
3          H12-N1-C2-O3 -13°; N1-C2-C4-C5 -60°; C4-C5-C6-F7 -36°; C2-C4-C9-C10 90°   3.77

NC(=O)/C(=C/C1CC1)C1CC1

conformer  shape                                                                       ΔE (kcal/mol)
1          H12-N1-C2-O3 168°; N1-C2-C4-C5 -173°; C4-C5-C6-C7 142°; C2-C4-C9-C10 134°   0.00
2          H12-N1-C2-O3 167°; N1-C2-C4-C5 -177°; C4-C5-C6-C7 -114°; C2-C4-C9-C10 138°  3.06